**Reaction enthalpies from bond strengths, computed (isolated molecules, 298.15 K, bond dissociation enthalpies in kJ/mol, machine-learned potential, ±2 kJ/mol)**

C=C(C)CC(=O)C(=O)CCC#N + hydrogen sulfide, S -> C=C(C)CC(=O)S + N#CCCC=O
Broken: C-C in C=C(C)CC(=O)C(=O)CCC#N 311, S-H in hydrogen sulfide, S 380
Formed: C-S in C=C(C)CC(=O)S 310, C-H in N#CCCC=O 378
ΔH = 691 - 688 = 3 kJ/mol

C=CCC(=O)C(=O)CBr + chlorine, ClCl -> O=C(CCl)C(=O)CBr + vinyl chloride, C=CCl
Broken: C-C in C=CCC(=O)C(=O)CBr 389, Cl-Cl in chlorine, ClCl 242
Formed: C-Cl in O=C(CCl)C(=O)CBr 306, C-Cl in vinyl chloride, C=CCl 396
ΔH = 631 - 702 = -71 kJ/mol

C=CCC(=O)C(=O)CC(F)F + methane, C -> CC(F)F + C=CCC(=O)C(C)=O
Broken: C-C in C=CCC(=O)C(=O)CC(F)F 362, C-H in methane, C 438
Formed: C-C in CC(F)F 406, C-H in C=CCC(=O)C(C)=O 397
ΔH = 800 - 803 = -3 kJ/mol

C=CCCC(=O)C(=O)Cc1ccc(N)cc1 + methane, C -> 1-butene, C=CCC + CC(=O)C(=O)Cc1ccc(N)cc1
Broken: C-C in C=CCCC(=O)C(=O)Cc1ccc(N)cc1 291, C-H in methane, C 438
Formed: C-C in 1-butene, C=CCC 314, C-H in CC(=O)C(=O)Cc1ccc(N)cc1 399
ΔH = 729 - 713 = 16 kJ/mol